**Conformers, computed (isolated molecules, atoms numbered as in the SMILES, hydrogens last, ±0.4 kJ/mol)**

C[Si](C)(C)[C@H]1CC[C@H](CC#N)C1

| conformer | shape | energy above the lowest (kJ/mol) |
| --- | --- | --- |
| 1 | C1-Si2-C5-C6 -62°; C7-C8-C9-C10 -60° | 0.00 |
| 2 | C1-Si2-C5-C6 -64°; C7-C8-C9-C10 63° | 0.62 |
| 3 | C1-Si2-C5-C6 -58°; C7-C8-C9-C10 -176° | 0.98 |
| 4 | C1-Si2-C5-C6 -177°; C7-C8-C9-C10 63° | 1.21 |
| 5 | C1-Si2-C5-C6 62°; C7-C8-C9-C10 60° | 1.62 |

C[Si](C)(C)[C@H]1CC[C@@H](CC#N)C1

| conformer | shape | energy above the lowest (kJ/mol) |
| --- | --- | --- |
| 1 | C1-Si2-C5-C6 -178°; C7-C8-C9-C10 59° | 0.00 |
| 2 | C1-Si2-C5-C6 -59°; C7-C8-C9-C10 179° | 0.79 |
| 3 | C1-Si2-C5-C6 -60°; C7-C8-C9-C10 -62° | 1.18 |

N#CCc1ccnc(Oc2ccccc2)n1

| conformer | shape | energy above the lowest (kJ/mol) |
| --- | --- | --- |
| 1 | C2-C3-C4-C5 0°; N7-C8-O9-C10 177°; C8-O9-C10-C11 96° | 0.00 |
| 2 | C2-C3-C4-C5 -1°; N7-C8-O9-C10 -178°; C8-O9-C10-C11 -104° | 0.11 |
| 3 | C2-C3-C4-C5 -1°; N7-C8-O9-C10 3°; C8-O9-C10-C11 76° | 0.23 |

C[C@H]([C@H]1CCCC[C@H]1C(F)F)[C@H]1CCC[C@@H]1S(N)(=O)=O

| conformer | shape | energy above the lowest (kJ/mol) |
| --- | --- | --- |
| 1 | C1-C2-C3-C4 -39°; C7-C8-C9-F10 -43°; C1-C2-C12-C13 -178°; C15-C16-S17-N18 65°; C16-S17-N18-H44 115°; C2 on C3 equatorial; C9 on C8 axial | 0.00 |
| 2 | C1-C2-C3-C4 -32°; C7-C8-C9-F10 -47°; C1-C2-C12-C13 -69°; C15-C16-S17-N18 65°; C16-S17-N18-H44 -118°; C2 on C3 equatorial; C9 on C8 axial | 0.55 |
| 3 | C1-C2-C3-C4 -32°; C7-C8-C9-F10 -55°; C1-C2-C12-C13 70°; C15-C16-S17-N18 -62°; C16-S17-N18-H44 -119°; C2 on C3 equatorial; C9 on C8 axial | 3.29 |
| 4 | C1-C2-C3-C4 50°; C7-C8-C9-F10 -60°; C1-C2-C12-C13 85°; C15-C16-S17-N18 69°; C16-S17-N18-H44 -128°; C2 on C3 equatorial; C9 on C8 axial | 5.97 |
| 5 | C1-C2-C3-C4 -63°; C7-C8-C9-F10 -66°; C1-C2-C12-C13 180°; C15-C16-S17-N18 65°; C16-S17-N18-H44 116°; C2 on C3 axial; C9 on C8 equatorial | 7.13 |